# Reaction enthalpies from bond strengths (computed, gas phase, 298.15 K, bond dissociation enthalpies in kJ/mol, from a machine-learned potential, ±2 kJ/mol)

COCc1ncccn1 + F (hydrogen fluoride) → COCF + c1cncnc1 (pyrimidine); broken C-C in COCc1ncccn1 399.5, F-H in F (hydrogen fluoride) 570.3; formed C-F in COCF 485.1, C-H in c1cncnc1 (pyrimidine) 455.4; ΔH 969.8 - 940.5 = 29.3 kJ/mol

COc1ccnc(C#N)n1 + F (hydrogen fluoride) → COc1ccnc(F)n1 + C#N (hydrogen cyanide); broken C-C in COc1ccnc(C#N)n1 523.4, F-H in F (hydrogen fluoride) 570.3; formed C-F in COc1ccnc(F)n1 542.0, C-H in C#N (hydrogen cyanide) 528.3; ΔH 1093.7 - 1070.3 = 23.4 kJ/mol

COc1ccnc(C(=O)O)n1 + F (hydrogen fluoride) → O=C(O)F + COc1ccncn1; broken C-C in COc1ccnc(C(=O)O)n1 418.0, F-H in F (hydrogen fluoride) 570.3; formed C-F in O=C(O)F 508.9, C-H in COc1ccncn1 454.1; ΔH 988.3 - 963.0 = 25.3 kJ/mol

COc1ccnc(C(F)(F)F)n1 + O (water) → OC(F)(F)F + COc1ccncn1; broken C-C in COc1ccnc(C(F)(F)F)n1 433.1, O-H in O (water) 496.4; formed C-O in OC(F)(F)F 479.6, C-H in COc1ccncn1 454.1; ΔH 929.5 - 933.7 = -4.2 kJ/mol

COc1ccnc(C2CC2)n1 + S (hydrogen sulfide) → COc1ccnc(S)n1 + C1CC1 (cyclopropane); broken C-C in COc1ccnc(C2CC2)n1 474.1, S-H in S (hydrogen sulfide) 380.5; formed C-S in COc1ccnc(S)n1 364.8, C-H in C1CC1 (cyclopropane) 454.7; ΔH 854.6 - 819.5 = 35.1 kJ/mol

COc1ccnc(Cl)n1 + N (ammonia) → NCl + COc1ccncn1; broken Cl-C in COc1ccnc(Cl)n1 391.2, N-H in N (ammonia) 448.6; formed Cl-N in NCl 256.4, C-H in COc1ccncn1 454.1; ΔH 839.8 - 710.5 = 129.3 kJ/mol

COc1ccnc(N)n1 + ClCl (chlorine) → COc1nc(N)ncc1Cl + Cl (hydrogen chloride); broken C-H in COc1ccnc(N)n1 490.6, Cl-Cl in ClCl (chlorine) 242.0; formed C-Cl in COc1nc(N)ncc1Cl 409.8, H-Cl in Cl (hydrogen chloride) 431.1; ΔH 732.6 - 840.9 = -108.3 kJ/mol

COc1ccnc(OC)n1 + OO (hydrogen peroxide) → COc1ccnc(O)n1 + COO (methyl hydroperoxide); broken C-O in COc1ccnc(OC)n1 451.5, O-O in OO (hydrogen peroxide) 209.5; formed C-O in COc1ccnc(O)n1 495.2, O-O in COO (methyl hydroperoxide) 184.3; ΔH 661.0 - 679.5 = -18.5 kJ/mol